# Geometry, computed (isolated molecules, Å, at the energy minimum)

27
C12H12N2O
C -3.30 1.47 0.86
C -1.68 -0.31 0.61
C -0.66 0.63 0.44
H -1.43 -1.36 0.58
C 2.47 -1.21 -0.00
C 4.28 -2.30 -1.38
C -4.72 1.90 1.10
C 2.80 -2.30 -1.00
H 4.51 -3.18 -1.97
H 2.54 -3.25 -0.53
H -3.76 -0.63 0.96
N 1.09 -0.99 0.15
H -0.19 2.72 0.34
C -2.28 2.40 0.69
H -5.40 1.38 0.44
C -2.98 0.11 0.82
N 4.85 -0.18 -2.81
H 4.89 -2.31 -0.49
H -2.52 3.46 0.71
H -4.83 2.97 0.94
C -0.97 1.99 0.48
H 2.16 -2.19 -1.87
H -5.02 1.68 2.13
C 0.73 0.23 0.22
H 1.46 1.03 0.13
C 4.62 -1.11 -2.17
O 3.32 -0.64 0.65

Structure: Cc1ccc(/C=N/C(=O)CCC#N)cc1

35
C14H19NO
H 1.40 -2.89 0.14
H 0.90 -2.54 -1.52
H 1.74 0.88 2.99
H -0.76 -4.18 0.49
H 2.92 0.37 1.79
C 1.13 1.25 0.98
H 1.45 2.31 -2.24
H -2.39 -1.01 -0.70
H -1.86 -1.61 1.66
H -0.54 1.71 2.23
C -1.34 -1.11 -0.98
C -0.23 2.76 -0.99
H -2.02 3.45 -1.95
H -2.32 -3.42 0.15
C 0.85 -2.19 -0.48
C 1.68 1.44 -0.29
C -0.60 -2.09 -0.06
C 1.37 -1.01 2.15
C -0.81 -1.59 1.35
C -1.27 -3.46 -0.15
H 2.64 1.00 -0.53
H -1.22 -3.83 -1.17
H -0.89 -0.12 -0.95
O 2.13 -1.92 2.39
H 1.35 -1.22 -0.44
C 1.86 0.43 2.01
H -0.74 4.65 -1.87
H -0.62 3.33 -3.02
H -1.30 -1.47 -2.01
C 1.01 2.18 -1.26
N -0.01 -1.14 2.21
C -0.77 2.58 0.29
H -1.73 3.03 0.52
C -0.94 3.59 -2.02
C -0.10 1.84 1.25

Structure: Cc1ccc(CC(=O)/N=C\C(C)(C)C)cc1

33
C14H17NO
H 2.19 1.32 2.43
H -3.23 -2.00 0.07
H 2.97 -0.53 -2.83
H -0.40 -2.50 1.59
C -0.61 -1.44 1.63
H 1.43 -0.90 1.99
C 2.07 -0.61 -2.24
H 2.34 -0.79 -1.20
C 1.62 2.49 0.76
H -1.36 2.33 1.82
C -2.17 0.37 1.53
C -1.92 -1.00 1.45
C -3.03 -1.97 1.14
H -0.43 -0.70 -1.28
C 1.05 0.53 -2.32
H -3.95 -1.68 1.65
N 1.82 1.55 -0.27
C 0.42 -0.54 1.87
H 1.04 2.62 2.79
C 0.17 0.83 1.93
H 0.99 -1.71 -3.80
H -3.18 0.74 1.40
H 0.91 -2.56 -2.25
C 0.97 -1.58 -2.72
H -2.77 -2.97 1.46
C -1.14 1.27 1.76
O 1.74 3.68 0.61
H -0.94 -0.37 -2.95
H 0.15 2.25 -1.27
C 0.99 1.54 -1.24
C 1.29 1.82 2.09
C -0.09 -0.53 -2.30
H 1.07 1.03 -3.29

Structure: Cc1ccc(CC(=O)/N=C/C2CCC2)cc1